Electron affinities of radicals, computed (isolated molecules, 298.15 K, ±1.9 kJ/mol)

radical: anion | electron affinity (kJ/mol)
C[N]CC(C)(C)C: C[N-]CC(C)(C)C | 76
C=C(C)C=N[NH]: C=C(C)C=N[NH-] | 150
OC1CCCC(O)[N]1: OC1CCCC(O)[N-]1 | 152
[O]CC=CCS: [O-]CC=CCS | 211
[O]C1CCCC(O)N1: [O-]C1CCCC(O)N1 | 211
OCC=CC[S]: OCC=CC[S-] | 240
[O]c1cncc(Br)c1: [O-]c1cncc(Br)c1 | 285
[C]#CCC(C)(C)C(C)C: [C-]#CCC(C)(C)C(C)C | 287